Conformers of CC(=O)OCCCCl (calculated, gas phase, atoms numbered as in the SMILES, hydrogens last, ±0.1 kcal/mol)

conformer: shape | ΔE (kcal/mol)
1: C1-C2-O4-C5 -179°; C2-O4-C5-C6 -178°; O4-C5-C6-C7 -60°; C5-C6-C7-Cl8 -64° | 0.00
2: C1-C2-O4-C5 179°; C2-O4-C5-C6 -81°; O4-C5-C6-C7 177°; C5-C6-C7-Cl8 64° | 0.46
3: C1-C2-O4-C5 -180°; C2-O4-C5-C6 -180°; O4-C5-C6-C7 63°; C5-C6-C7-Cl8 178° | 0.61
4: C1-C2-O4-C5 179°; C2-O4-C5-C6 -84°; O4-C5-C6-C7 -61°; C5-C6-C7-Cl8 -179° | 0.84
5: C1-C2-O4-C5 180°; C2-O4-C5-C6 178°; O4-C5-C6-C7 -178°; C5-C6-C7-Cl8 -65° | 1.02

17
CC(=O)OCCCCl conformer 1, 0.00 kcal/mol
C 1.7226 -1.7498 -1.5045
C 1.1104 -1.4709 -0.1647
O 1.4090 -2.0076 0.8697
O 0.1562 -0.5241 -0.2570
C -0.4716 -0.1759 0.9884
C -1.5292 0.8558 0.6792
C -0.9824 2.1225 0.0548
Cl 0.1095 2.9891 1.1769
H 2.1468 -0.8346 -1.9114
H 2.4930 -2.5046 -1.3979
H 0.9541 -2.0938 -2.1937
H 0.2836 0.2124 1.6692
H -0.9055 -1.0699 1.4321
H -2.0568 1.1003 1.6015
H -2.2563 0.4296 -0.0156
H -1.7810 2.8151 -0.1902
H -0.4024 1.9066 -0.8369

17
CC(=O)OCCCCl conformer 2, 0.46 kcal/mol
C -1.6370 -1.6477 -2.0506
C -0.6656 -0.6620 -1.4756
O 0.4119 -0.3908 -1.9412
O -1.1501 -0.1102 -0.3476
C -0.2856 0.8379 0.2970
C 0.7575 0.1307 1.1385
C 1.7313 1.0991 1.7723
Cl 0.9176 2.1987 2.9296
H -1.7706 -2.4704 -1.3510
H -1.2536 -2.0211 -2.9930
H -2.6060 -1.1758 -2.1940
H 0.1902 1.4598 -0.4596
H -0.9423 1.4461 0.9107
H 1.3310 -0.5391 0.4956
H 0.2691 -0.4670 1.9078
H 2.4992 0.5788 2.3349
H 2.2031 1.7330 1.0263

17
CC(=O)OCCCCl conformer 3, 0.61 kcal/mol
C 2.3631 -0.9917 1.3700
C 0.9074 -1.2251 1.1000
O 0.2907 -2.2209 1.3751
O 0.3515 -0.1579 0.4926
C -1.0487 -0.2918 0.1984
C -1.4928 0.9846 -0.4780
C -0.7891 1.1904 -1.8025
Cl -1.3744 2.6742 -2.6053
H 2.7800 -1.8574 1.8710
H 2.4845 -0.1043 1.9872
H 2.8846 -0.8153 0.4316
H -1.1941 -1.1638 -0.4397
H -1.5930 -0.4613 1.1255
H -2.5694 0.9334 -0.6427
H -1.3004 1.8350 0.1757
H -0.9816 0.3676 -2.4866
H 0.2818 1.3043 -1.6722

17
CC(=O)OCCCCl conformer 4, 0.84 kcal/mol
C -0.4240 0.4876 -2.7235
C -0.9360 0.2644 -1.3329
O -1.8713 0.8309 -0.8306
O -0.2012 -0.6712 -0.6960
C -0.5987 -0.9545 0.6567
C 0.0021 0.0402 1.6297
C 1.5153 0.0019 1.6018
Cl 2.1995 1.1557 2.7802
H 0.5971 0.8606 -2.6784
H -1.0591 1.2048 -3.2301
H -0.4079 -0.4546 -3.2662
H -1.6838 -0.9419 0.7195
H -0.2319 -1.9616 0.8437
H -0.3487 -0.2028 2.6337
H -0.3528 1.0425 1.3941
H 1.8953 -0.9807 1.8702
H 1.9062 0.2788 0.6281